**Bonds broken and formed, computed (isolated molecules, 298.15 K, bond dissociation enthalpies in kJ/mol, ±2 kJ/mol)**

C#CCNCC(F)(F)F + hydrogen fluoride, F -> fluoroacetylene, C#CF + CNCC(F)(F)F; broken C-C in C#CCNCC(F)(F)F 489.1, F-H in hydrogen fluoride, F 570.3; formed C-F in fluoroacetylene, C#CF 542.4, C-H in CNCC(F)(F)F 390.3; ΔH 1059.4 - 932.7 = 126.7 kJ/mol